Bonds broken and formed, computed (isolated molecules, 298.15 K, bond dissociation enthalpies in kcal/mol, ±0.5 kcal/mol)

CC(CCl)CC#N + N → CN + N#CCCCCl: ΔH 13.1 kcal/mol
  broken: C-C in CC(CCl)CC#N 90.1, N-H in N 107.2
  formed: C-N in CN 84.2, C-H in N#CCCCCl 100.0

CC(CCl)CC(N)=O + Br → NC(=O)CBr + CCCCl: ΔH 8.4 kcal/mol
  broken: C-C in CC(CCl)CC(N)=O 85.1, Br-H in Br 87.2
  formed: C-Br in NC(=O)CBr 66.2, C-H in CCCCl 97.7

CC(CCl)CC1CC1 + O → CO + ClCCCC1CC1: ΔH 16.5 kcal/mol
  broken: C-C in CC(CCl)CC1CC1 87.8, O-H in O 118.6
  formed: C-O in CO 91.8, C-H in ClCCCC1CC1 98.1